Conformers of C=CC/C=N/C(=O)C[C@@H]1CO1 (computed, isolated molecules, atoms numbered as in the SMILES, hydrogens last, ±0.4 kJ/mol)

| conformer | shape | ΔE (kJ/mol) |
| --- | --- | --- |
| 1 | C1-C2-C3-C4 -117°; C2-C3-C4-N5 -115°; C4-N5-C6-O7 60°; N5-C6-C8-C9 30°; C6-C8-C9-C10 133° | 0.00 |
| 2 | C1-C2-C3-C4 -113°; C2-C3-C4-N5 -113°; C4-N5-C6-O7 50°; N5-C6-C8-C9 175°; C6-C8-C9-C10 -96° | 1.08 |
| 3 | C1-C2-C3-C4 114°; C2-C3-C4-N5 118°; C4-N5-C6-O7 50°; N5-C6-C8-C9 174°; C6-C8-C9-C10 -95° | 1.33 |
| 4 | C1-C2-C3-C4 -14°; C2-C3-C4-N5 119°; C4-N5-C6-O7 -51°; N5-C6-C8-C9 -161°; C6-C8-C9-C10 151° | 2.24 |
| 5 | C1-C2-C3-C4 119°; C2-C3-C4-N5 -125°; C4-N5-C6-O7 -48°; N5-C6-C8-C9 -178°; C6-C8-C9-C10 -95° | 3.08 |